# Effects of one substituent (computed, isolated molecules, 298.15 K, machine-learned potential, ±0.5 kcal/mol)

## Bond dissociation enthalpy

{"substituent": "4-fluorophenyl", "molecule": "CC(C)CC(CC=O)c1ccc(F)cc1", "product": "[CH2]C(C)C + O=CC[CH]c1ccc(F)cc1", "bond_dissociation_enthalpy_kcal_per_mol": 77.1}
{"substituent": "amino", "molecule": "CC(C)CC(N)CC=O", "product": "[CH2]C(C)C + N[CH]CC=O", "bond_dissociation_enthalpy_kcal_per_mol": 81.5}
{"substituent": "nitro", "molecule": "CC(C)CC(CC=O)[N+](=O)[O-]", "product": "[CH2]C(C)C + O=CC[CH][N+](=O)[O-]", "bond_dissociation_enthalpy_kcal_per_mol": 87.2}
{"substituent": "benzyl", "molecule": "CC(C)CC(CC=O)Cc1ccccc1", "product": "[CH2]C(C)C + O=CC[CH]Cc1ccccc1", "bond_dissociation_enthalpy_kcal_per_mol": 87.3}
{"substituent": "methyl", "molecule": "CC(C)CC(C)CC=O", "product": "[CH2]C(C)C + C[CH]CC=O", "bond_dissociation_enthalpy_kcal_per_mol": 87.3}
{"substituent": "H", "molecule": "CC(C)CCCC=O", "product": "[CH2]C(C)C + [CH2]CC=O", "bond_dissociation_enthalpy_kcal_per_mol": 88.7}

{"substituent": "2-hydroxyethyl", "molecule": "O=CN(CS)CCCO", "product": "O=C[N]CCCO + [CH2]S", "bond_dissociation_enthalpy_kcal_per_mol": 87.4}
{"substituent": "H", "molecule": "CN(C=O)CS", "product": "C[N]C=O + [CH2]S", "bond_dissociation_enthalpy_kcal_per_mol": 88.1}
{"substituent": "4-methylphenyl", "molecule": "Cc1ccc(CN(C=O)CS)cc1", "product": "Cc1ccc(C[N]C=O)cc1 + [CH2]S", "bond_dissociation_enthalpy_kcal_per_mol": 89.4}
{"substituent": "propynyl", "molecule": "CC#CCN(C=O)CS", "product": "CC#CC[N]C=O + [CH2]S", "bond_dissociation_enthalpy_kcal_per_mol": 89.4}
{"substituent": "2-furyl", "molecule": "O=CN(CS)Cc1ccco1", "product": "O=C[N]Cc1ccco1 + [CH2]S", "bond_dissociation_enthalpy_kcal_per_mol": 89.7}
{"substituent": "acetoxy", "molecule": "CC(=O)OCN(C=O)CS", "product": "CC(=O)OC[N]C=O + [CH2]S", "bond_dissociation_enthalpy_kcal_per_mol": 91.1}
{"substituent": "bromo", "molecule": "O=CN(CS)CBr", "product": "O=C[N]CBr + [CH2]S", "bond_dissociation_enthalpy_kcal_per_mol": 92.0}

## Deprotonation enthalpy

{"substituent": "carboxymethyl", "molecule": "O=C(O)CC(=O)CC(=O)O", "product": "O=C([O-])CC(=O)CC(=O)O", "deprotonation_enthalpy_kcal_per_mol": 324.3}
{"substituent": "cyano", "molecule": "N#CC(=O)CC(=O)O", "product": "N#CC(=O)CC(=O)[O-]", "deprotonation_enthalpy_kcal_per_mol": 324.9}
{"substituent": "carbamoyl", "molecule": "NC(=O)C(=O)CC(=O)O", "product": "NC(=O)C(=O)CC(=O)[O-]", "deprotonation_enthalpy_kcal_per_mol": 327.0}
{"substituent": "carboxy", "molecule": "O=C(O)CC(=O)C(=O)O", "product": "O=C([O-])CC(=O)C(=O)O", "deprotonation_enthalpy_kcal_per_mol": 327.6}
{"substituent": "bromo", "molecule": "O=C(O)CC(=O)Br", "product": "O=C([O-])CC(=O)Br", "deprotonation_enthalpy_kcal_per_mol": 328.2}
{"substituent": "chloro", "molecule": "O=C(O)CC(=O)Cl", "product": "O=C([O-])CC(=O)Cl", "deprotonation_enthalpy_kcal_per_mol": 329.4}
{"substituent": "acetyl", "molecule": "CC(=O)C(=O)CC(=O)O", "product": "CC(=O)C(=O)CC(=O)[O-]", "deprotonation_enthalpy_kcal_per_mol": 329.5}
{"substituent": "4-pyridyl", "molecule": "O=C(O)CC(=O)c1ccncc1", "product": "O=C([O-])CC(=O)c1ccncc1", "deprotonation_enthalpy_kcal_per_mol": 330.1}
{"substituent": "chloromethyl", "molecule": "O=C(O)CC(=O)CCl", "product": "O=C([O-])CC(=O)CCl", "deprotonation_enthalpy_kcal_per_mol": 331.0}
{"substituent": "phenoxy", "molecule": "O=C(O)CC(=O)Oc1ccccc1", "product": "O=C([O-])CC(=O)Oc1ccccc1", "deprotonation_enthalpy_kcal_per_mol": 332.0}
{"substituent": "propargyl", "molecule": "C#CCC(=O)CC(=O)O", "product": "C#CCC(=O)CC(=O)[O-]", "deprotonation_enthalpy_kcal_per_mol": 332.9}
{"substituent": "4-methylphenyl", "molecule": "Cc1ccc(C(=O)CC(=O)O)cc1", "product": "Cc1ccc(C(=O)CC(=O)[O-])cc1", "deprotonation_enthalpy_kcal_per_mol": 336.2}